**Calculated reaction enthalpies from bond strengths (gas phase, 298.15 K, bond dissociation enthalpies in kJ/mol, ±2 kJ/mol)**

C=CCOC=COC(C)=O + Cl (hydrogen chloride) -> CC(=O)Cl (acetyl chloride) + C=CCOC=CO: ΔH 34 kJ/mol
  broken: C-O in C=CCOC=COC(C)=O 280, Cl-H in Cl (hydrogen chloride) 431
  formed: C-Cl in CC(=O)Cl (acetyl chloride) 352, O-H in C=CCOC=CO 325

C=CC(OC)OC=CCl + F (hydrogen fluoride) -> FC=CCl + C=CC(O)OC: ΔH 29 kJ/mol
  broken: C-O in C=CC(OC)OC=CCl 417, F-H in F (hydrogen fluoride) 570
  formed: C-F in FC=CCl 511, O-H in C=CC(O)OC 447